**Chain link cut from zinc oxide, Zn27O27, heated, 1.5 ps at each temperature, computed**

| temperature (K) | bonds left from before heating | pieces | outcome |
| --- | --- | --- | --- |
| 300 | 100% | 1 | bends but holds |
| 700 | 94% | 1 | bends but holds |
| 1100 | 86% | 1 | bends but holds |
| 1600 | 85% | 1 | rearranges |
| 2200 | 84% | 1 | rearranges |

**Chair cut from zinc sulfide, Zn10S10**

Root-mean-square spreads of the atoms along three axes (Å): as cut 4.2 × 2.7 × 1.6, relaxed 4.5 × 2.0 × 0.7

Energy released: 18.3 eV, ±2%

As cut (Å):
Zn (-5.35, -5.35, -0.02); Zn (-5.38, 2.72, -8.08); Zn (-5.35, 2.74, -2.68); S (-4.06, -4.04, 1.32); S (-4.02, -4.06, 6.72); S (-4.05, -1.38, 4.02); S (-4.02, 1.33, -4.03); S (-3.99, 1.35, 1.35); S (-4.04, 4.07, -6.70); S (-4.02, 4.04, -1.32); Zn (-2.69, -2.70, -0.01); Zn (-2.68, -2.68, 5.38); Zn (-2.69, -0.02, 2.69); Zn (-2.66, 2.67, -5.35); Zn (-2.66, 2.66, -0.02); S (-1.32, -1.32, 1.38); Zn (0.01, 0.02, 0.02); S (1.34, 1.39, 1.31); Zn (2.68, 2.67, 0.02); S (4.05, 1.37, -1.33)

Relaxed (Å):
Zn -2.11 -2.74 1.89
Zn -1.54 3.27 -5.75
Zn -3.02 3.06 -2.17
S -2.72 -4.77 2.11
S -3.51 -3.72 6.19
S -4.38 0.27 4.91
S -3.02 2.44 -4.41
S -4.66 0.49 0.85
S 0.18 3.25 -7.01
S -4.45 4.28 -1.02
Zn -3.15 -4.34 4.18
Zn -3.91 -1.71 5.55
Zn -3.60 0.08 2.89
Zn 0.41 1.32 -6.04
Zn -4.72 2.55 0.16
S -1.54 -0.67 1.98
Zn -2.48 0.33 0.11
S -1.44 1.54 -1.41
Zn -1.38 0.89 -3.62
S 0.10 -0.33 -4.72

**Dog cut from copper chloride, Cu14Cl14**

Root-mean-square spreads of the atoms along three axes (Å): as cut 6.0 × 2.0 × 1.5, relaxed 3.8 × 1.7 × 1.5

Energy released: 17.4 eV, ±2%

**Windmill cut from zinc oxide, Zn13O13**

Root-mean-square spreads of the atoms along three axes (Å): as cut 3.5 × 2.9 × 1.0, relaxed 5.5 × 2.2 × 0.9

Energy released: 15.2 eV, ±2%

As cut (Å):
Zn -6.83 -0.02 -2.28
O -5.69 1.14 -1.11
Zn -4.53 0.00 -0.02
O -3.39 -1.11 -1.14
Zn -2.29 0.01 -2.29
O -1.16 -1.16 -7.99
O -1.12 -1.14 -3.40
O -1.12 1.13 -1.13
Zn 0.01 -2.27 -6.84
Zn -0.03 -2.26 -2.30
Zn -0.01 0.00 -9.08
Zn -0.05 -0.01 -4.57
Zn 0.04 0.00 -0.02
O 1.15 -1.18 -5.65
O 1.12 -1.18 -1.15
O 1.12 1.17 -7.94
O 1.13 1.13 -3.41
O 1.13 1.13 1.15
Zn 2.34 0.03 -6.83
Zn 2.28 0.04 -2.27
Zn 2.25 0.01 2.25
O 3.40 -1.13 1.16
O 3.41 1.12 -5.71
Zn 4.56 -0.05 0.02
O 5.69 1.14 1.15
Zn 6.87 -0.01 2.27

Relaxed (Å):
Zn -7.86 -1.67 -3.39
O -6.12 -1.73 -2.98
Zn -4.72 -1.23 -3.88
O -3.23 -0.74 -4.71
Zn -1.40 -0.82 -4.42
O -3.81 0.38 -8.04
O 0.24 -0.65 -3.65
O 1.59 -0.96 -0.32
Zn -2.97 0.04 -6.47
Zn 0.83 -0.60 -1.94
Zn -2.40 0.17 -9.10
Zn 0.79 0.59 -5.30
Zn 2.14 0.88 0.29
O -1.00 -0.04 -6.20
O 1.27 1.26 -1.30
O -0.72 -0.18 -9.53
O 1.33 2.23 -4.66
O 3.00 1.43 1.74
Zn 0.05 -0.32 -7.90
Zn 1.42 2.00 -2.93
Zn 3.73 0.44 2.98
O 4.42 -0.50 4.29
O 1.53 -0.54 -6.74
Zn 6.08 -0.61 4.82
O 7.74 -0.74 5.36
Zn 8.36 -1.55 6.83